Bond dissociation enthalpies (computed, isolated molecules, 298.15 K, some bonds left out, from a machine-learned potential, ±0.5 kcal/mol)

CS(=O)(=O)c1ncccc1C(F)(F)F:

| bond | radicals formed | bond dissociation enthalpy (kcal/mol) |
| --- | --- | --- |
| C-S | C[S](=O)=O + FC(F)(F)c1[c]nccc1 | 70.0 |
| C-S | [CH3] + O=[S](=O)c1ncccc1C(F)(F)F | 73.5 |
| C-H | [CH2]S(=O)(=O)c1ncccc1C(F)(F)F + [H] | 104.9 |
| C-C | CS(=O)(=O)c1[c]cccn1 + F[C](F)F | 105.1 |
| C-H | CS(=O)(=O)c1n[c]ccc1C(F)(F)F + [H] | 109.1 |
| C-H | CS(=O)(=O)c1ncc[c]c1C(F)(F)F + [H] | 113.8 |
| C-H | CS(=O)(=O)c1nc[c]cc1C(F)(F)F + [H] | 114.5 |
| C-F | CS(=O)(=O)c1ncccc1[C](F)F + [F] | 116.3 |

O=[N+]([O-])c1nnc[nH]1:

| bond | radicals formed | bond dissociation enthalpy (kcal/mol) |
| --- | --- | --- |
| C-N | O=[N+][O-] + [c]1nnc[nH]1 | 71.3 |
| N-H | O=[N+]([O-])C1=NN=C[N]1 + [H] | 108.3 |
| C-H | O=[N+]([O-])c1nn[c][nH]1 + [H] | 119.9 |

NC(=O)CC=O:

| bond | radicals formed | bond dissociation enthalpy (kcal/mol) |
| --- | --- | --- |
| C-C | [CH2]C(N)=O + [CH]=O | 80.4 |
| C-C | N[C]=O + [CH2]C=O | 80.5 |
| C-H | NC(=O)[CH]C=O + [H] | 90.1 |
| C-H | NC(=O)C[C]=O + [H] | 90.2 |
| C-N | [NH2] + O=[C]CC=O | 101.1 |
| N-H | [NH]C(=O)CC=O + [H] | 114.3 |

NC(=O)c1c[nH]cn1:

| bond | radicals formed | bond dissociation enthalpy (kcal/mol) |
| --- | --- | --- |
| N-H | NC(=O)C1=C[N]C=N1 + [H] | 98.1 |
| C-N | [NH2] + O=[C]c1c[nH]cn1 | 103.4 |
| C-C | N[C]=O + [c]1c[nH]cn1 | 110.6 |
| C-H | NC(=O)c1c[nH][c]n1 + [H] | 117.3 |
| C-H | NC(=O)c1[c][nH]cn1 + [H] | 122.2 |

[N-]=[N+]=NC(=O)CC=CCc1ccccc1:

| bond | radicals formed | bond dissociation enthalpy (kcal/mol) |
| --- | --- | --- |
| C-C | [N-]=[N+]=N[C]=O + [CH2]C=CCc1ccccc1 | 75.5 |
| C-N | [N]=[N+]=[N-] + O=[C]CC=CCc1ccccc1 | 78.3 |
| C-H | [N-]=[N+]=NC(=O)[CH]C=CCc1ccccc1 + [H] | 80.0 |
| C-H | [N-]=[N+]=NC(=O)CC=C[CH]c1ccccc1 + [H] | 81.5 |
| C-C | [CH2]C=CCC(=O)N=[N+]=[N-] + [c]1ccccc1 | 88.8 |
| C-C | [CH]=CCC(=O)N=[N+]=[N-] + [CH2]c1ccccc1 | 89.6 |
| C-C | [CH2]C(=O)N=[N+]=[N-] + [CH]=CCc1ccccc1 | 96.7 |
| C-H | [N-]=[N+]=NC(=O)CC=[C]Cc1ccccc1 + [H] | 109.0 |
| C-H | [N-]=[N+]=NC(=O)C[C]=CCc1ccccc1 + [H] | 110.3 |
| C-H | [N-]=[N+]=NC(=O)CC=CCc1c[c]ccc1 + [H] | 112.5 |
| C-H | [N-]=[N+]=NC(=O)CC=CCc1[c]cccc1 + [H] | 112.5 |
| C-H | [N-]=[N+]=NC(=O)CC=CCc1cc[c]cc1 + [H] | 112.9 |

CCCCC(C)C(=O)OC:

| bond | radicals formed | bond dissociation enthalpy (kcal/mol) |
| --- | --- | --- |
| C-C | [CH2]CCC + C[CH]C(=O)OC | 82.1 |
| C-C | CCCC[CH]C(=O)OC + [CH3] | 83.1 |
| C-O | CCCCC(C)C([O])=O + [CH3] | 87.4 |
| C-C | [CH2]C + [CH2]CC(C)C(=O)OC | 88.8 |
| C-C | [CH3] + [CH2]CCC(C)C(=O)OC | 89.5 |
| C-C | [CH2]CC + [CH2]C(C)C(=O)OC | 89.8 |
| C-H | CCCC[C](C)C(=O)OC + [H] | 90.8 |
| C-C | C[CH]CCCC + CO[C]=O | 92.4 |
| C-H | C[CH]CCC(C)C(=O)OC + [H] | 98.8 |
| C-H | CC[CH]CC(C)C(=O)OC + [H] | 99.0 |
| C-H | [CH2]OC(=O)C(C)CCCC + [H] | 99.3 |
| C-H | CCC[CH]C(C)C(=O)OC + [H] | 99.7 |
| C-O | CCCCC(C)[C]=O + C[O] | 100.4 |
| C-H | [CH2]CCCC(C)C(=O)OC + [H] | 101.4 |
| C-H | [CH2]C(CCCC)C(=O)OC + [H] | 102.1 |

CC(=O)Nc1ccc2nc(F)[nH]c2c1:

| bond | radicals formed | bond dissociation enthalpy (kcal/mol) |
| --- | --- | --- |
| C-N | C[C]=O + [NH]c1ccc2nc(F)[nH]c2c1 | 82.3 |
| C-C | [CH3] + O=[C]Nc1ccc2nc(F)[nH]c2c1 | 88.1 |
| N-H | CC(=O)Nc1ccc2c(c1)[N]C(F)=N2 + [H] | 92.1 |
| N-H | CC(=O)[N]c1ccc2nc(F)[nH]c2c1 + [H] | 95.0 |
| C-H | [CH2]C(=O)Nc1ccc2nc(F)[nH]c2c1 + [H] | 97.8 |
| C-N | CC([NH])=O + Fc1nc2cc[c]cc2[nH]1 | 110.5 |
| C-H | CC(=O)Nc1[c]cc2nc(F)[nH]c2c1 + [H] | 113.4 |
| C-H | CC(=O)Nc1[c]c2[nH]c(F)nc2cc1 + [H] | 114.2 |
| C-H | CC(=O)Nc1c[c]c2nc(F)[nH]c2c1 + [H] | 114.9 |
| C-F | CC(=O)Nc1ccc2n[c][nH]c2c1 + [F] | 129.9 |

Cc1ccc(C2C=COC2)cc1:

| bond | radicals formed | bond dissociation enthalpy (kcal/mol) |
| --- | --- | --- |
| C-H | Cc1ccc([C]2C=COC2)cc1 + [H] | 74.3 |
| C-C | Cc1cc[c]cc1 + [CH]1C=COC1 | 85.7 |
| C-H | [CH2]c1ccc(C2C=COC2)cc1 + [H] | 89.3 |
| C-H | Cc1ccc(C2[CH]OC=C2)cc1 + [H] | 94.1 |
| C-C | [CH3] + [c]1ccc(C2C=COC2)cc1 | 103.3 |
| C-H | Cc1[c]cc(C2C=COC2)cc1 + [H] | 112.3 |
| C-H | Cc1c[c]c(C2C=COC2)cc1 + [H] | 112.4 |
| C-H | Cc1ccc(C2C=[C]OC2)cc1 + [H] | 116.0 |
| C-H | Cc1ccc(C2[C]=COC2)cc1 + [H] | 118.8 |